Bond dissociation enthalpies (calculated, isolated molecules, 298.15 K, ±0.5 kcal/mol)

CS(=O)(=O)c1cscc1C#N:

| bond | radicals formed | bond dissociation enthalpy (kcal/mol) |
| --- | --- | --- |
| C-C | CS(=O)(=O)c1[c]csc1 + [C]#N | 134.9 |
| C-H | CS(=O)(=O)c1[c]scc1C#N + hydrogen atom ([H]) | 121.0 |
| C-H | CS(=O)(=O)c1cs[c]c1C#N + hydrogen atom ([H]) | 119.6 |
| C-H | [CH2]S(=O)(=O)c1cscc1C#N + hydrogen atom ([H]) | 104.5 |
| C-S | C[S](=O)=O + N#Cc1[c]csc1 | 84.0 |
| C-S | methyl radical ([CH3]) + N#Cc1cscc1[S](=O)=O | 74.3 |

CS(=O)(=O)c1cscc1C(=O)O:

| bond | radicals formed | bond dissociation enthalpy (kcal/mol) |
| --- | --- | --- |
| C-H | CS(=O)(=O)c1[c]scc1C(=O)O + hydrogen atom ([H]) | 120.4 |
| C-H | CS(=O)(=O)c1cs[c]c1C(=O)O + hydrogen atom ([H]) | 118.9 |
| O-H | CS(=O)(=O)c1cscc1C([O])=O + hydrogen atom ([H]) | 111.0 |
| C-O | CS(=O)(=O)c1cscc1[C]=O + hydroxyl radical ([OH]) | 109.7 |
| C-C | CS(=O)(=O)c1[c]csc1 + O=[C]O | 108.6 |
| C-H | [CH2]S(=O)(=O)c1cscc1C(=O)O + hydrogen atom ([H]) | 104.1 |
| C-S | C[S](=O)=O + O=C(O)c1[c]csc1 | 83.7 |
| C-S | methyl radical ([CH3]) + O=C(O)c1cscc1[S](=O)=O | 73.6 |

CS(=O)(=O)c1cscc1C(F)(F)F:

| bond | radicals formed | bond dissociation enthalpy (kcal/mol) |
| --- | --- | --- |
| C-H | CS(=O)(=O)c1[c]scc1C(F)(F)F + hydrogen atom ([H]) | 120.5 |
| C-F | CS(=O)(=O)c1cscc1[C](F)F + fluorine atom ([F]) | 119.9 |
| C-H | CS(=O)(=O)c1cs[c]c1C(F)(F)F + hydrogen atom ([H]) | 119.4 |
| C-C | CS(=O)(=O)c1[c]csc1 + F[C](F)F | 111.0 |
| C-H | [CH2]S(=O)(=O)c1cscc1C(F)(F)F + hydrogen atom ([H]) | 104.2 |
| C-S | C[S](=O)=O + FC(F)(F)c1[c]csc1 | 82.7 |
| C-S | methyl radical ([CH3]) + O=[S](=O)c1cscc1C(F)(F)F | 73.2 |

CS(=O)(=O)c1cscc1CN:

| bond | radicals formed | bond dissociation enthalpy (kcal/mol) |
| --- | --- | --- |
| C-H | CS(=O)(=O)c1[c]scc1CN + hydrogen atom ([H]) | 119.8 |
| C-H | CS(=O)(=O)c1cs[c]c1CN + hydrogen atom ([H]) | 117.9 |
| C-H | [CH2]S(=O)(=O)c1cscc1CN + hydrogen atom ([H]) | 104.2 |
| C-C | CS(=O)(=O)c1[c]csc1 + [CH2]N | 101.5 |
| N-H | CS(=O)(=O)c1cscc1C[NH] + hydrogen atom ([H]) | 99.8 |
| C-S | C[S](=O)=O + NCc1[c]csc1 | 86.6 |
| C-H | CS(=O)(=O)c1cscc1[CH]N + hydrogen atom ([H]) | 80.8 |
| C-N | [CH2]c1cscc1S(C)(=O)=O + amino radical ([NH2]) | 75.3 |
| C-S | methyl radical ([CH3]) + NCc1cscc1[S](=O)=O | 72.7 |

CS(=O)(=O)c1cscc1CO:

| bond | radicals formed | bond dissociation enthalpy (kcal/mol) |
| --- | --- | --- |
| C-H | CS(=O)(=O)c1[c]scc1CO + hydrogen atom ([H]) | 119.7 |
| C-H | CS(=O)(=O)c1cs[c]c1CO + hydrogen atom ([H]) | 118.2 |
| O-H | CS(=O)(=O)c1cscc1C[O] + hydrogen atom ([H]) | 106.9 |
| C-C | CS(=O)(=O)c1[c]csc1 + [CH2]O | 106.5 |
| C-H | [CH2]S(=O)(=O)c1cscc1CO + hydrogen atom ([H]) | 104.3 |
| C-S | C[S](=O)=O + OCc1[c]csc1 | 88.4 |
| C-O | [CH2]c1cscc1S(C)(=O)=O + hydroxyl radical ([OH]) | 84.6 |
| C-H | CS(=O)(=O)c1cscc1[CH]O + hydrogen atom ([H]) | 83.5 |
| C-S | methyl radical ([CH3]) + O=[S](=O)c1cscc1CO | 73.2 |

CS(=O)(=O)c1cscc1F:

| bond | radicals formed | bond dissociation enthalpy (kcal/mol) |
| --- | --- | --- |
| C-F | CS(=O)(=O)c1[c]csc1 + fluorine atom ([F]) | 124.8 |
| C-H | CS(=O)(=O)c1[c]scc1F + hydrogen atom ([H]) | 120.5 |
| C-H | CS(=O)(=O)c1cs[c]c1F + hydrogen atom ([H]) | 120.4 |
| C-H | [CH2]S(=O)(=O)c1cscc1F + hydrogen atom ([H]) | 104.5 |
| C-S | C[S](=O)=O + Fc1[c]csc1 | 84.5 |
| C-S | methyl radical ([CH3]) + O=[S](=O)c1cscc1F | 73.7 |

CS(=O)(=O)c1cscc1O:

| bond | radicals formed | bond dissociation enthalpy (kcal/mol) |
| --- | --- | --- |
| C-H | CS(=O)(=O)c1cs[c]c1O + hydrogen atom ([H]) | 120.1 |
| C-H | CS(=O)(=O)c1[c]scc1O + hydrogen atom ([H]) | 119.4 |
| C-O | CS(=O)(=O)c1[c]csc1 + hydroxyl radical ([OH]) | 116.9 |
| C-H | [CH2]S(=O)(=O)c1cscc1O + hydrogen atom ([H]) | 104.3 |
| C-S | C[S](=O)=O + Oc1[c]csc1 | 89.9 |
| O-H | CS(=O)(=O)c1cscc1[O] + hydrogen atom ([H]) | 88.3 |
| C-S | methyl radical ([CH3]) + O=[S](=O)c1cscc1O | 73.5 |

CS(=O)(=O)c1cscc1S:

| bond | radicals formed | bond dissociation enthalpy (kcal/mol) |
| --- | --- | --- |
| C-H | CS(=O)(=O)c1[c]scc1S + hydrogen atom ([H]) | 119.8 |
| C-H | CS(=O)(=O)c1cs[c]c1S + hydrogen atom ([H]) | 118.9 |
| C-H | [CH2]S(=O)(=O)c1cscc1S + hydrogen atom ([H]) | 104.5 |
| C-S | CS(=O)(=O)c1[c]csc1 + sulfanyl radical ([SH]) | 93.2 |
| C-S | C[S](=O)=O + Sc1[c]csc1 | 87.6 |
| S-H | CS(=O)(=O)c1cscc1[S] + hydrogen atom ([H]) | 82.1 |
| C-S | methyl radical ([CH3]) + O=[S](=O)c1cscc1S | 74.1 |